# Computed bonds broken and formed (isolated molecules, 298.15 K, bond dissociation enthalpies in kJ/mol, ±1.9 kJ/mol)

C=CCC=COCF + methane, C -> 1-butene, C=CCC + C=COCF
Broken: C-C in C=CCC=COCF 366.3, C-H in methane, C 438.0
Formed: C-C in 1-butene, C=CCC 313.6, C-H in C=COCF 474.6
ΔH = 804.3 - 788.2 = 16.1 kJ/mol

C=CCOC=C + hydrogen sulfide, S -> C=COCC(=C)S + hydrogen, [H][H]
Broken: C-H in C=CCOC=C 457.8, S-H in hydrogen sulfide, S 380.5
Formed: C-S in C=COCC(=C)S 361.3, H-H in hydrogen, [H][H] 435.4
ΔH = 838.3 - 796.7 = 41.6 kJ/mol

C=CCOC=CC + chlorine, ClCl -> C=CCOC=CCl + chloromethane, CCl
Broken: C-C in C=CCOC=CC 425.7, Cl-Cl in chlorine, ClCl 242.0
Formed: C-Cl in C=CCOC=CCl 392.2, C-Cl in chloromethane, CCl 349.7
ΔH = 667.7 - 741.9 = -74.2 kJ/mol

C=COCBr + chloromethane, CCl -> COCBr + vinyl chloride, C=CCl
Broken: O-C in C=COCBr 413.3, C-Cl in chloromethane, CCl 349.7
Formed: O-C in COCBr 353.0, C-Cl in vinyl chloride, C=CCl 396.0
ΔH = 763.0 - 749.0 = 14.0 kJ/mol